Computed isomers of C11H15N (isolated molecules, 298.15 K, from a machine-learned potential, ±0.9 kJ/mol):

isomer: ΔH relative to the lowest isomer listed (kJ/mol)
C/C=C/c1cccc(N(C)C)c1: 0.0
C/C=C\c1cccc(N(C)C)c1: 7.8